# Calculated bond dissociation enthalpies (isolated molecules, 298.15 K, machine-learned potential, ±2 kJ/mol)

## C=CCC(=O)OCC(F)(F)F

| bond | radicals formed | bond dissociation enthalpy (kJ/mol) |
| --- | --- | --- |
| C-F | C=CCC(=O)OC[C](F)F + [F] | 531 |
| C-H | [CH]=CCC(=O)OCC(F)(F)F + [H] | 466 |
| C-H | C=[C]CC(=O)OCC(F)(F)F + [H] | 458 |
| C-H | C=CCC(=O)O[CH]C(F)(F)F + [H] | 418 |
| C-O | C=CC[C]=O + [O]CC(F)(F)F | 417 |
| C-C | [CH]=C + [CH2]C(=O)OCC(F)(F)F | 404 |
| C-C | [CH2]OC(=O)CC=C + F[C](F)F | 404 |
| C-O | C=CCC([O])=O + [CH2]C(F)(F)F | 368 |
| C-H | C=C[CH]C(=O)OCC(F)(F)F + [H] | 348 |
| C-C | [CH2]C=C + O=[C]OCC(F)(F)F | 335 |

## C=CCC(=O)OCC1CC1

| bond | radicals formed | bond dissociation enthalpy (kJ/mol) |
| --- | --- | --- |
| C-H | [CH]=CCC(=O)OCC1CC1 + [H] | 465 |
| C-H | C=[C]CC(=O)OCC1CC1 + [H] | 458 |
| C-H | C=CCC(=O)OCC1[CH]C1 + [H] | 456 |
| C-H | C=CCC(=O)OC[C]1CC1 + [H] | 449 |
| C-O | C=CC[C]=O + [O]CC1CC1 | 417 |
| C-C | [CH2]OC(=O)CC=C + [CH]1CC1 | 414 |
| C-H | C=CCC(=O)O[CH]C1CC1 + [H] | 403 |
| C-C | [CH]=C + [CH2]C(=O)OCC1CC1 | 403 |
| C-O | C=CCC([O])=O + [CH2]C1CC1 | 365 |
| C-H | C=C[CH]C(=O)OCC1CC1 + [H] | 341 |
| C-C | [CH2]C=C + O=[C]OCC1CC1 | 326 |

## C=CCC(=O)OCC=O

| bond | radicals formed | bond dissociation enthalpy (kJ/mol) |
| --- | --- | --- |
| C-H | [CH]=CCC(=O)OCC=O + [H] | 466 |
| C-H | C=[C]CC(=O)OCC=O + [H] | 459 |
| C-O | C=CC[C]=O + [O]CC=O | 418 |
| C-C | [CH]=C + [CH2]C(=O)OCC=O | 404 |
| C-H | C=CCC(=O)OC[C]=O + [H] | 375 |
| C-H | C=CCC(=O)O[CH]C=O + [H] | 371 |
| C-H | C=C[CH]C(=O)OCC=O + [H] | 348 |
| C-C | [CH2]OC(=O)CC=C + [CH]=O | 340 |
| C-O | C=CCC([O])=O + [CH2]C=O | 336 |
| C-C | [CH2]C=C + O=[C]OCC=O | 336 |

## C=CCC(=O)OCCN

| bond | radicals formed | bond dissociation enthalpy (kJ/mol) |
| --- | --- | --- |
| C-H | [CH]=CCC(=O)OCCN + [H] | 465 |
| C-H | C=[C]CC(=O)OCCN + [H] | 457 |
| N-H | C=CCC(=O)OCC[NH] + [H] | 421 |
| C-O | C=CC[C]=O + NCC[O] | 417 |
| C-H | C=CCC(=O)O[CH]CN + [H] | 413 |
| C-C | [CH]=C + [CH2]C(=O)OCCN | 403 |
| C-O | C=CCC([O])=O + [CH2]CN | 379 |
| C-H | C=CCC(=O)OC[CH]N + [H] | 375 |
| C-N | [CH2]COC(=O)CC=C + [NH2] | 364 |
| C-C | [CH2]OC(=O)CC=C + [CH2]N | 347 |
| C-H | C=C[CH]C(=O)OCCN + [H] | 341 |
| C-C | [CH2]C=C + NCCO[C]=O | 327 |

## C=CCC(=O)OCCO

| bond | radicals formed | bond dissociation enthalpy (kJ/mol) |
| --- | --- | --- |
| C-H | [CH]=CCC(=O)OCCO + [H] | 466 |
| C-H | C=[C]CC(=O)OCCO + [H] | 458 |
| O-H | C=CCC(=O)OCC[O] + [H] | 447 |
| C-O | C=CC[C]=O + [O]CCO | 417 |
| C-H | C=CCC(=O)O[CH]CO + [H] | 416 |
| C-C | [CH]=C + [CH2]C(=O)OCCO | 403 |
| C-O | [CH2]COC(=O)CC=C + [OH] | 401 |
| C-H | C=CCC(=O)OC[CH]O + [H] | 382 |
| C-O | C=CCC([O])=O + [CH2]CO | 379 |
| C-C | [CH2]OC(=O)CC=C + [CH2]O | 365 |
| C-H | C=C[CH]C(=O)OCCO + [H] | 341 |
| C-C | [CH2]C=C + O=[C]OCCO | 329 |

## C=CCC(=O)OCCl

| bond | radicals formed | bond dissociation enthalpy (kJ/mol) |
| --- | --- | --- |
| C-H | [CH]=CCC(=O)OCCl + [H] | 469 |
| C-H | C=[C]CC(=O)OCCl + [H] | 457 |
| C-H | C=CCC(=O)O[CH]Cl + [H] | 412 |
| C-O | C=CC[C]=O + [O]CCl | 403 |
| C-C | [CH]=C + [CH2]C(=O)OCCl | 402 |
| C-O | C=CCC([O])=O + [CH2]Cl | 361 |
| C-H | C=C[CH]C(=O)OCCl + [H] | 346 |
| C-Cl | [CH2]OC(=O)CC=C + [Cl] | 345 |
| C-C | [CH2]C=C + O=[C]OCCl | 332 |